Conformers (computed, isolated molecules, atoms numbered as in the SMILES, hydrogens last, ±0.4 kJ/mol)

CN(C)[C@@H]1CO[C@@H](NO)[C@]2(F)CC[C@@H]12:

conformer: shape, ΔE (kJ/mol)
1: C1-N2-C4-C5 -63°; O6-C7-N8-O9 -58°; C7-N8-O9-H26 50°; N2 on C4 equatorial; N8 on C7 equatorial; F11 on C10 axial; C12 on C10 equatorial; C13 on C14 equatorial; hydrogen bond O9-H···O6 2.20 Å, 0.0
2: C1-N2-C4-C5 -171°; O6-C7-N8-O9 -52°; C7-N8-O9-H26 45°; hydrogen bond O9-H···O6 2.19 Å, 5.8
3: C1-N2-C4-C5 168°; O6-C7-N8-O9 -52°; C7-N8-O9-H26 44°; hydrogen bond O9-H···O6 2.18 Å, 7.2
4: C1-N2-C4-C5 51°; O6-C7-N8-O9 -52°; C7-N8-O9-H26 45°; hydrogen bond O9-H···O6 2.18 Å, 9.5
5: C1-N2-C4-C5 58°; O6-C7-N8-O9 -65°; C7-N8-O9-H26 -126°; N2 on C4 equatorial; N8 on C7 equatorial; F11 on C10 axial; C12 on C10 equatorial; C13 on C14 equatorial, 10.0

CN(C)[C@@H]1CO[C@@H](NO)[C@]2(F)CC[C@H]12:

1: C1-N2-C4-C5 -57°; O6-C7-N8-O9 -57°; C7-N8-O9-H26 49°; hydrogen bond O9-H···O6 2.20 Å, 0.0
2: C1-N2-C4-C5 -57°; O6-C7-N8-O9 -62°; C7-N8-O9-H26 -127°, 2.5
3: C1-N2-C4-C5 177°; O6-C7-N8-O9 -80°; C7-N8-O9-H26 114°, 9.0
4: C1-N2-C4-C5 -164°; O6-C7-N8-O9 -62°; C7-N8-O9-H26 -127°; N2 on C4 equatorial; N8 on C7 equatorial; F11 on C10 axial; C12 on C10 axial; C13 on C14 axial, 10.0

CN(C)[C@@H]1CO[C@H](NO)[C@@]2(F)CC[C@@H]12:

1: C1-N2-C4-C5 -63°; O6-C7-N8-O9 56°; C7-N8-O9-H26 -51°; hydrogen bond O9-H···O6 2.19 Å, 0.0
2: C1-N2-C4-C5 -70°; O6-C7-N8-O9 87°; C7-N8-O9-H26 -113°, 0.9
3: C1-N2-C4-C5 -70°; O6-C7-N8-O9 -179°; C7-N8-O9-H26 -126°, 2.6
4: C1-N2-C4-C5 69°; O6-C7-N8-O9 -180°; C7-N8-O9-H26 -127°, 3.0
5: C1-N2-C4-C5 70°; O6-C7-N8-O9 -49°; C7-N8-O9-H26 -97°, 4.0

CN(C)[C@@H]1CO[C@@H]2CCCC[C@H]([N+](=O)[O-])[C@@H]12:

1: C1-N2-C4-C5 -174°; C11-C12-N13-O14 130°, 0.0
2: C1-N2-C4-C5 -173°; C11-C12-N13-O14 -53°, 5.8
3: C1-N2-C4-C5 51°; C11-C12-N13-O14 93°, 7.3
4: C1-N2-C4-C5 -70°; C11-C12-N13-O14 109°, 12.1
5: C1-N2-C4-C5 -66°; C11-C12-N13-O14 130°, 14.3

CN(C)[C@@H]1CO[C@@H]2CCCC[C@H]([N+](=O)[O-])[C@H]12:

1: C1-N2-C4-C5 -45°; C11-C12-N13-O14 70°, 0.0
2: C1-N2-C4-C5 -158°; C11-C12-N13-O14 -6°, 0.8
3: C1-N2-C4-C5 -160°; C11-C12-N13-O14 168°, 3.5

CN(C)[C@@H]1CO[C@H]2OCOC[C@@H]2[C@@H]1C(N)=O:

1: C1-N2-C4-C5 -174°; C12-C13-C14-N15 -165°; C13-C14-N15-H33 176°; N2 on C4 equatorial; O8 on C7 equatorial; C11 on C12 equatorial; C14 on C13 axial; O6 on C7 equatorial; C13 on C12 equatorial; hydrogen bond N15-H···N2 1.93 Å, 0.0
2: C1-N2-C4-C5 61°; C12-C13-C14-N15 116°; C13-C14-N15-H33 5°; N2 on C4 equatorial; O8 on C7 equatorial; C11 on C12 equatorial; C14 on C13 axial; O6 on C7 equatorial; C13 on C12 equatorial, 10.4
3: C1-N2-C4-C5 180°; C12-C13-C14-N15 -131°; C13-C14-N15-H33 -172°; hydrogen bond N15-H···N2 1.97 Å, 19.8
4: C1-N2-C4-C5 -162°; C12-C13-C14-N15 123°; C13-C14-N15-H33 19°, 30.6